# Computed deprotonation enthalpies (isolated molecules, 298.15 K, ±2 kJ/mol)

## C=CCNC=C[N+](=O)[O-]

| ion formed | atom | deprotonation enthalpy (kJ/mol) |
| --- | --- | --- |
| C=CC[N-]C=C[N+](=O)[O-] | N | 1426.0 |

## O=C(O)c1ccco1

| ion formed | atom | deprotonation enthalpy (kJ/mol) |
| --- | --- | --- |
| O=C([O-])c1ccco1 | O | 1419.2 |